Computed isomers (gas phase, 298.15 K, ±0.3 kcal/mol)

**C11H16BrClN4OS**

isomer	enthalpy above the lowest of these (kcal/mol)
N[C@H]1CC[C@]2(Sc3cnon3)[C@H]1CC[C@H](Br)N2CCl	0.0
N[C@H]1CC[C@]2(Sc3cnon3)[C@H]1CC[C@@H](Br)N2CCl	1.9
N[C@H]1CC[C@@]2(Sc3cnon3)[C@H]1CC[C@H](Br)N2CCl	4.3
N[C@H]1CC[C@]2(Sc3cnon3)[C@@H]1CC[C@H](Br)N2CCl	4.4

**C10H14**

isomer	enthalpy above the lowest of these (kcal/mol)
C#CC/C=C/CC1CCC1	0.0
C#CC/C=C\CC1CCC1	1.5

**C12H14NOP**

isomer	enthalpy above the lowest of these (kcal/mol)
CP(C)/C=C(\O)Cc1ccc(C#N)cc1	0.0
CP(C)/C=C(/O)Cc1ccc(C#N)cc1	2.1

**C13H16O3**

isomer	enthalpy above the lowest of these (kcal/mol)
C=C[C@H](OC/C=C\OC)Oc1ccccc1	0.0
C=C[C@H](OC/C=C/OC)Oc1ccccc1	0.2